Geometry of CC(C)(C)N(N)[C@@H]1SSCCC[C@@]1(N)C#Cn1cnnn1, C12H21N7S2 (computed, isolated molecules, Å, at the energy minimum):

Rotational constants (GHz): 0.397, 0.177, 0.142

42
C12H21N7S2
C -1.1773 -1.2299 1.8201
C 0.3108 -1.5811 1.7338
C 0.4822 -2.9424 1.0634
C 0.8959 -1.6797 3.1406
N 1.0863 -0.5527 0.9843
N 1.2055 0.7005 1.6374
C 0.8048 -0.4770 -0.4384
S 2.2001 -1.3362 -1.2975
S 1.2367 -2.1710 -2.8729
C 1.1746 -0.8572 -4.1365
C 1.2062 0.5565 -3.5819
C 0.1351 0.8738 -2.5293
C 0.5878 0.9409 -1.0443
N 1.7215 1.8522 -0.9506
C -0.5556 1.5248 -0.3246
C -1.5356 1.9457 0.2332
N -2.5729 2.3989 0.9753
C -3.7009 3.0416 0.6092
N -4.4154 3.2922 1.6738
N -3.7016 2.7873 2.7222
N -2.6041 2.2528 2.3323
H -1.3446 -0.2734 2.3171
H -1.7009 -1.9922 2.3970
H -1.6350 -1.1873 0.8309
H -0.0366 -3.6923 1.6601
H 0.0626 -2.9745 0.0590
H 1.5353 -3.2090 1.0004
H 1.9736 -1.8376 3.0908
H 0.4481 -2.5267 3.6579
H 0.6934 -0.7904 3.7352
H 0.3280 0.9822 2.0676
H 1.8926 0.5933 2.3699
H -0.0751 -1.0693 -0.6982
H 1.9953 -1.0045 -4.8363
H 0.2372 -1.0425 -4.6641
H 2.2038 0.7656 -3.2026
H 1.0670 1.2287 -4.4303
H -0.2586 1.8679 -2.7366
H -0.6971 0.1713 -2.6129
H 2.5247 1.4083 -1.3809
H 1.9418 1.9501 0.0338
H -3.9396 3.2923 -0.4075